Distorted molecules: computed positions (Å) and forces (eV/Å, ±0.009); atoms in the order of the SMILES, hydrogens last

C#CC/C=C/O[C@H](C=C)CC(C)=O

Energy above the relaxed shape: 2.151 eV

atom x y z Fx Fy Fz
C1 4.708 0.858 2.178 -0.841 0.470 -0.426
C2 3.877 1.432 1.514 1.298 -0.921 -0.123
C3 3.018 2.077 0.548 -1.943 -1.322 1.771
C4 1.772 1.218 0.264 0.913 2.277 6.232
C5 1.383 0.921 -0.899 1.843 -0.307 -4.489
O6 0.363 0.203 -1.263 -1.661 -1.696 -1.931
C7 -0.623 -0.150 -0.348 -1.885 3.619 0.690
C8 -0.333 -1.239 0.517 5.467 -6.451 1.685
C9 0.850 -2.147 0.337 -4.656 7.180 -2.748
C10 -1.937 -0.405 -1.148 -0.212 2.405 2.908
C11 -3.179 -0.481 -0.169 0.441 -0.059 -3.420
C12 -4.432 -0.887 -0.881 2.422 -0.729 -2.010
O13 -3.182 -0.128 0.955 0.463 0.554 2.334
H14 5.375 0.331 2.781 0.514 -0.339 0.519
H15 3.509 2.360 -0.307 1.372 0.173 -2.236
H16 2.817 3.002 1.026 -1.060 1.058 0.288
H17 1.142 0.983 1.180 1.017 0.149 -1.251
H18 2.047 1.120 -1.777 -0.744 0.046 0.721
H19 -0.724 0.808 0.345 -0.499 -1.663 -1.233
H20 -0.908 -1.508 1.425 -0.111 0.682 -0.948
H21 1.003 -2.942 0.919 0.593 -2.793 2.213
H22 1.508 -1.854 -0.502 -0.284 -0.626 0.708
H23 -2.139 0.472 -1.778 0.077 -0.292 -0.013
H24 -1.866 -1.262 -1.723 0.173 -1.681 -1.169
H25 -5.241 -0.808 -0.307 -3.061 0.271 2.642
H26 -4.333 -1.922 -1.196 0.024 -0.099 -0.267
H27 -4.625 -0.271 -1.747 0.339 0.096 -0.450

C/N=C(/CB(O)O)C(F)F

Energy above the relaxed shape: 0.577 eV

atom x y z Fx Fy Fz
C1 -0.549 -2.106 -1.214 -0.057 0.145 0.244
N2 -0.009 -0.810 -0.848 -1.052 2.483 3.796
C3 -0.363 -0.110 0.311 2.003 -4.311 -6.888
C4 0.280 1.162 0.528 0.128 1.219 0.956
B5 1.482 1.680 -0.386 0.051 -0.193 -0.201
O6 2.135 2.834 -0.059 -0.088 -0.036 0.045
O7 1.893 1.037 -1.495 0.011 0.055 0.045
C8 -1.330 -0.665 1.238 -0.629 0.257 1.256
F9 -2.215 0.328 1.506 -0.531 0.079 0.314
F10 -0.668 -0.939 2.393 -0.087 -0.209 0.383
H11 0.290 -2.754 -1.462 0.017 0.006 0.012
H12 -1.154 -2.603 -0.460 -0.047 -0.067 0.011
H13 -1.140 -1.982 -2.120 -0.024 0.009 -0.023
H14 -0.523 1.907 0.504 0.068 0.238 0.088
H15 0.593 1.142 1.576 0.118 0.318 0.117
H16 1.803 3.249 0.735 0.007 0.005 0.008
H17 1.347 0.239 -1.601 -0.056 -0.028 0.042
H18 -1.899 -1.544 0.959 0.168 0.031 -0.204

CC#CCOC(=S)CC(F)(F)F

Energy above the relaxed shape: 3.947 eV

atom x y z Fx Fy Fz
C1 -3.070 0.265 -2.838 -15.357 1.589 -3.872
C2 -1.980 0.091 -2.272 15.742 -0.931 6.192
C3 -0.785 0.076 -1.838 -3.277 -0.081 -1.665
C4 0.631 -0.008 -1.346 -1.637 -0.043 0.238
O5 0.436 -0.328 0.081 3.199 0.960 0.649
C6 1.683 -0.331 0.737 -0.004 -2.026 -0.451
S7 3.167 -0.327 0.044 -0.699 0.468 0.111
C8 1.514 -0.754 2.220 -7.449 0.559 -8.227
C9 1.050 0.371 2.899 2.599 4.826 3.471
F10 0.093 1.165 2.475 -1.213 -1.478 -0.047
F11 0.875 -0.081 4.150 -0.875 1.214 0.514
F12 2.102 1.379 2.946 -0.764 -1.930 0.489
H13 -3.474 -0.495 -3.552 0.717 0.043 0.568
H14 -3.443 1.202 -3.357 1.429 -0.414 0.619
H15 -4.017 0.250 -1.965 2.251 -0.159 -1.992
H16 1.182 -0.893 -1.750 -0.324 1.120 -0.103
H17 1.174 0.988 -1.460 -0.578 -1.525 0.093
H18 0.533 -1.377 2.040 1.739 0.572 0.947
H19 2.200 -1.286 2.633 4.503 -2.765 2.466